Relaxed molecules: calculated positions (Å); atoms in no particular order

atom x y z
C1 0.731 -0.224 -2.057
C2 -2.934 -0.469 2.029
H3 -3.712 -1.423 0.284
C4 1.181 0.506 -0.793
C5 -0.040 1.403 -0.509
H6 3.717 -0.364 -0.088
C7 -2.019 0.409 2.579
C8 2.930 -1.098 0.108
C9 -1.102 1.022 1.733
H10 0.842 -1.138 0.557
H11 -2.080 -0.319 -1.218
C12 1.614 -0.394 0.354
H13 1.543 -0.484 -2.725
O14 -0.130 0.701 -2.751
O15 -1.306 2.541 -2.263
H16 2.011 1.165 -1.062
F17 -3.826 -1.066 2.837
H18 -2.036 0.609 3.640
C19 -0.580 1.659 -1.908
H20 0.163 -1.125 -1.822
H21 1.720 0.208 1.260
H22 0.250 2.355 -0.068
C23 -2.968 -0.744 0.675
H24 -0.387 1.720 2.148
H25 3.580 -2.456 -1.138
C26 -2.043 -0.121 -0.154
H27 3.210 -1.670 0.997
O28 2.768 -1.964 -1.009
C29 -1.094 0.762 0.364

Bonds of each atom but hydrogen, with their lengths:
C1: C4 1.527, H13 1.083, O14 1.442, H20 1.091
C2: C7 1.382, F17 1.343, C23 1.382
C4: C1 1.527, C5 1.541, C12 1.521, H16 1.093
C5: C4 1.541, C19 1.521, H22 1.089, C29 1.511
C7: C2 1.382, C9 1.390, H18 1.080
C8: H6 1.094, C12 1.513, H27 1.094, O28 1.423
C9: C7 1.390, H24 1.082, C29 1.393
C12: C4 1.521, C8 1.513, H10 1.091, H21 1.093
O14: C1 1.442, C19 1.353
O15: C19 1.196
F17: C2 1.343
C19: C5 1.521, O14 1.353, O15 1.196
C23: C2 1.382, H3 1.080, C26 1.390
C26: H11 1.083, C23 1.390, C29 1.396
O28: C8 1.423, H25 0.958
C29: C5 1.511, C9 1.393, C26 1.396

Double bond: O15=C19
Aromatic bonds: C2:C7, C2:C23, C7:C9, C9:C29, C23:C26, C26:C29

SMILES: O=C1OC[C@H](CCO)[C@@H]1c1ccc(F)cc1

Atoms in the order of the SMILES: O15, C19, O14, C1, C4, C12, C8, O28, C5, C29, C26, C23, C2, F17, C7, C9

---

atom x y z
H1 0.959 -1.401 -0.197
H2 2.268 1.338 -0.039
H3 2.103 4.467 -1.972
S4 2.651 -0.130 -1.904
H5 1.158 -1.235 2.179
H6 -1.154 -2.656 -1.788
C7 1.738 1.156 -0.973
H8 0.530 1.736 1.793
C9 0.327 -0.622 0.244
Si10 -1.406 -1.391 0.332
C11 1.665 2.414 -1.771
H12 -0.612 -3.581 1.186
H13 3.728 0.621 -2.159
H14 -2.005 -1.138 -2.072
H15 2.709 3.654 -0.426
C16 -1.897 -1.970 -1.376
H17 -2.852 -2.497 -1.342
H18 -0.244 1.412 -0.229
C19 0.341 0.603 -0.674
H20 -2.316 0.276 1.922
C21 0.823 -0.360 1.633
C22 -2.618 -0.113 0.948
H23 1.150 2.344 -2.724
H24 -3.614 -0.549 1.055
H25 -2.328 -3.355 1.520
H26 -1.125 -2.539 2.516
H27 -2.700 0.728 0.259
C28 2.186 3.573 -1.370
C29 0.845 0.816 2.267
C30 -1.361 -2.850 1.499
H31 1.188 0.884 3.289
H32 -0.139 0.363 -1.627

Bonds of each atom but hydrogen, with their lengths:
S4: C7 1.831, H13 1.338
C7: H2 1.089, S4 1.831, C11 1.492, C19 1.532
C9: H1 1.096, Si10 1.898, C19 1.531, C21 1.498
Si10: C9 1.898, C16 1.869, C22 1.866, C30 1.869
C11: C7 1.492, H23 1.086, C28 1.332
C16: H6 1.092, Si10 1.869, H14 1.090, H17 1.091
C19: C7 1.532, C9 1.531, H18 1.093, H32 1.094
C21: H5 1.084, C9 1.498, C29 1.336
C22: Si10 1.866, H20 1.091, H24 1.093, H27 1.090
C28: H3 1.081, C11 1.332, H15 1.082
C29: H8 1.082, C21 1.336, H31 1.080
C30: Si10 1.869, H12 1.092, H25 1.091, H26 1.089

Double bonds: C11=C28, C21=C29

SMILES: C=C[C@H](S)C[C@@H](C=C)[Si](C)(C)C

Atoms in the order of the SMILES: C28, C11, C7, S4, C19, C9, C21, C29, Si10, C22, C30, C16

---

atom x y z
H1 2.557 0.173 1.476
O2 -1.520 3.241 0.685
H3 1.156 -1.883 1.658
C4 -0.936 2.670 -0.206
O5 0.300 -2.906 -0.429
H6 1.088 -4.524 -1.336
H7 -0.043 1.003 -1.146
O8 -0.764 3.228 -1.417
H9 -0.409 -3.917 -2.100
C10 1.654 0.073 0.873
O11 -1.340 4.546 -1.451
H12 0.754 1.859 1.670
H13 -1.582 0.708 1.463
C14 -1.256 0.316 0.497
C15 0.535 -3.642 -1.636
O16 -0.719 -1.354 -1.684
C17 -0.599 -1.044 0.715
C18 1.003 1.439 0.692
H19 1.967 -0.316 -0.102
C20 0.691 -0.907 1.531
H21 -2.136 0.209 -0.134
H22 1.689 2.131 0.203
C23 -0.286 1.320 -0.132
H24 1.113 -3.044 -2.337
H25 -1.290 -1.688 1.266
H26 -1.697 4.596 -0.539
C27 -0.358 -1.749 -0.603
H28 0.425 -0.537 2.524

Bonds of each atom but hydrogen, with their lengths:
O2: C4 1.209
C4: O2 1.209, O8 1.344, C23 1.500
O5: C15 1.433, C27 1.342
O8: C4 1.344, O11 1.439
C10: H1 1.090, C18 1.524, H19 1.095, C20 1.523
O11: O8 1.439, H26 0.981
C14: H13 1.092, C17 1.526, H21 1.088, C23 1.531
C15: O5 1.433, H6 1.083, H9 1.087, H24 1.088
O16: C27 1.206
C17: C14 1.526, C20 1.533, H25 1.094, C27 1.514
C18: C10 1.524, H12 1.093, H22 1.090, C23 1.534
C20: H3 1.089, C10 1.523, C17 1.533, H28 1.093
C23: C4 1.500, H7 1.090, C14 1.531, C18 1.534
C27: O5 1.342, O16 1.206, C17 1.514

Double bonds: O2=C4, O16=C27

SMILES: COC(=O)[C@H]1CCC[C@H](C(=O)OO)C1

Atoms in the order of the SMILES: C15, O5, C27, O16, C17, C20, C10, C18, C23, C4, O2, O8, O11, C14

---

atom x y z
H1 -1.772 -0.786 0.936
C2 0.365 0.330 -1.106
C3 0.837 -0.208 0.212
H4 -1.031 1.952 0.327
H5 2.545 0.508 -1.025
C6 1.745 -0.217 -0.996
H7 -0.381 -0.251 -1.645
C8 0.266 -1.490 0.752
C9 -0.948 2.198 -0.735
H10 0.058 -2.164 -0.083
H11 1.011 -1.992 1.373
H12 -1.813 1.782 -1.261
H13 -0.939 3.278 -0.860
H14 1.065 0.556 0.947
H15 1.958 -1.167 -1.465
H16 -0.812 -0.593 2.400
H17 -1.411 -2.187 1.947
O18 0.261 1.706 -1.276
C19 -1.007 -1.255 1.556

Bonds of each atom but hydrogen, with their lengths:
C2: C3 1.500, C6 1.489, H7 1.088, O18 1.390
C3: C2 1.500, C6 1.511, C8 1.504, H14 1.084
C6: C2 1.489, C3 1.511, H5 1.080, H15 1.081
C8: C3 1.504, H10 1.093, H11 1.092, C19 1.524
C9: H4 1.093, H12 1.095, H13 1.087, O18 1.413
O18: C2 1.390, C9 1.413
C19: H1 1.091, C8 1.524, H16 1.090, H17 1.088

SMILES: CC[C@H]1C[C@@H]1OC

Atoms in the order of the SMILES: C19, C8, C3, C6, C2, O18, C9

---

atom x y z
H1 -3.004 0.370 0.892
C2 2.972 -0.469 -0.785
H3 3.624 -1.343 -0.782
O4 2.126 0.345 1.285
H5 -0.655 -1.538 -0.941
H6 3.565 0.439 -0.787
H7 -2.682 -0.320 -0.695
C8 -2.287 0.345 0.072
O9 -1.204 2.226 -0.995
C10 1.053 -1.618 0.507
C11 -2.193 1.725 -0.533
O12 -3.394 2.340 -0.534
O13 -0.588 0.520 1.685
C14 -0.262 -1.110 -0.032
H15 -3.258 3.194 -0.963
C16 -0.963 -0.137 0.563
H17 0.373 0.446 1.811
H18 0.956 -1.895 1.558
C19 2.080 -0.509 0.418
H20 2.363 -0.521 -1.688
H21 1.376 -2.491 -0.057

Bonds of each atom but hydrogen, with their lengths:
C2: H3 1.090, H6 1.084, C19 1.498, H20 1.090
O4: C19 1.218
C8: H1 1.090, H7 1.089, C11 1.510, C16 1.492
O9: C11 1.201
C10: C14 1.509, H18 1.091, C19 1.514, H21 1.088
C11: C8 1.510, O9 1.201, O12 1.349
O12: C11 1.349, H15 0.965
O13: C16 1.353, H17 0.972
C14: H5 1.079, C10 1.509, C16 1.339
C16: C8 1.492, O13 1.353, C14 1.339
C19: C2 1.498, O4 1.218, C10 1.514

Double bonds: O4=C19, O9=C11, C14=C16

SMILES: CC(=O)C/C=C(\O)CC(=O)O

Atoms in the order of the SMILES: C2, C19, O4, C10, C14, C16, O13, C8, C11, O9, O12

---

atom x y z
N1 -1.672 1.806 -2.095
C2 3.514 0.404 1.700
H3 2.189 2.030 2.101
H4 4.686 -1.298 1.163
H5 -1.566 2.376 -2.914
H6 -0.722 -0.724 1.685
H7 -0.898 1.649 -1.476
C8 1.312 0.553 0.793
C9 -2.870 0.206 -0.716
C10 2.320 1.092 1.581
N11 -1.577 -0.088 -0.124
H12 2.891 -2.242 -0.274
H13 -2.340 -1.379 1.383
C14 2.726 -1.312 0.251
H15 -3.426 -0.698 -0.992
H16 -3.471 0.749 0.014
O17 -3.744 1.140 -2.728
H18 0.874 -2.012 -1.450
H19 -1.361 -1.477 -1.708
F20 4.486 0.917 2.471
C21 -1.702 -0.494 1.277
C22 3.739 -0.793 1.047
H23 -2.136 0.324 1.849
C24 0.495 -1.251 -0.781
C25 -2.805 1.082 -1.958
H26 0.377 1.082 0.696
C27 1.494 -0.660 0.113
C28 -0.815 -0.978 -0.912

Bonds of each atom but hydrogen, with their lengths:
N1: H5 1.003, H7 1.003, C25 1.352
C2: C10 1.383, F20 1.343, C22 1.382
C8: C10 1.388, H26 1.079, C27 1.402
C9: N11 1.452, H15 1.097, H16 1.090, C25 1.521
C10: C2 1.383, H3 1.080, C8 1.388
N11: C9 1.452, C21 1.464, C28 1.412
C14: H12 1.081, C22 1.389, C27 1.401
O17: C25 1.216
F20: C2 1.343
C21: H6 1.086, N11 1.464, H13 1.096, H23 1.088
C22: C2 1.382, H4 1.079, C14 1.389
C24: H18 1.082, C27 1.465, C28 1.345
C25: N1 1.352, C9 1.521, O17 1.216
C27: C8 1.402, C14 1.401, C24 1.465
C28: N11 1.412, H19 1.087, C24 1.345

Double bonds: O17=C25, C24=C28
Aromatic bonds: C2:C10, C2:C22, C8:C10, C8:C27, C14:C22, C14:C27

SMILES: CN(/C=C\c1ccc(F)cc1)CC(N)=O

Atoms in the order of the SMILES: C21, N11, C28, C24, C27, C8, C10, C2, F20, C22, C14, C9, C25, N1, O17